**Calculated vibrations (isolated molecules, harmonic)**

C=C(CO/C=C/CC(=O)O)CC(C)=O, C10H14O4

Frequencies (harmonic, cm-1): 31, 38, 42, 72, 88, 99, 120, 130, 151, 188, 245, 258, 319, 336, 350, 404, 434, 470, 485, 522, 561, 622, 643, 656, 682, 711, 824, 838, 855, 874, 891, 922, 931, 971, 979, 981, 1010, 1042, 1065, 1133, 1160, 1187, 1198, 1212, 1247, 1288, 1304, 1332, 1342, 1363, 1378, 1386, 1399, 1417, 1450, 1460, 1468, 1475, 1488, 1519, 1701, 1717, 1768, 1809, 3034, 3045, 3047, 3079, 3085, 3089, 3124, 3135, 3143, 3165, 3177, 3212, 3233, 3775
Zero-point energy: 6.223 eV
Entropy at 298.15 K (vibrations below 60 cm^-1 counted as 60): 522.3 J/(mol K)
Rotational constants (GHz): 0.963, 0.467, 0.349

C=C(CO/C=C\CC(=O)O)CC(C)=O, C10H14O4

Frequencies (harmonic, cm-1): 28, 35, 48, 58, 66, 72, 104, 136, 164, 211, 213, 242, 304, 368, 395, 417, 444, 459, 494, 514, 553, 621, 642, 666, 694, 725, 751, 841, 858, 872, 889, 925, 946, 950, 969, 977, 1007, 1051, 1059, 1093, 1151, 1166, 1196, 1229, 1233, 1278, 1304, 1317, 1338, 1367, 1384, 1402, 1404, 1436, 1445, 1464, 1472, 1479, 1485, 1503, 1704, 1725, 1768, 1807, 3036, 3043, 3056, 3061, 3079, 3108, 3115, 3121, 3144, 3163, 3165, 3210, 3232, 3771
Zero-point energy: 6.213 eV
Entropy at 298.15 K (vibrations below 60 cm^-1 counted as 60): 528.3 J/(mol K)
Rotational constants (GHz): 0.919, 0.446, 0.399